# Isomers of C11H18OSi (computed, gas phase, 298.15 K, ±0.6 kcal/mol)

isomer	ΔH relative to the lowest isomer listed (kcal/mol)
C#CC/C=C\OCC(=C)[Si](C)(C)C	74.8
C=C/C=C(\C(=C)C)C(=O)[Si](C)(C)C	38.9
C[Si](C)(C)[C@H]1CC[C@@H]1c1ccco1	28.6
COc1ccc([SiH2]CC(C)C)cc1	27.7
C[Si](C)(C)c1ccc(C2CCC2)o1	24.9
CC(C)(C)[SiH2]OCc1ccccc1	0.0